## Enthalpies of isomers of C9H16F2OSi (calculated, isolated molecules, 298.15 K, from a machine-learned potential, ±2 kJ/mol)

isomer: enthalpy above the lowest of these (kJ/mol)
- C=C(CO/C=C/C(F)F)[Si](C)(C)C: 172.4
- C[Si](C)(C)[C@@H]1CC[C@H](C(F)F)C1=O: 0.0